Calculated positions (Å) and forces (eV/Å, ±0.009), a distorted molecule. Atoms in the order of the SMILES, hydrogens last

CS(=O)(=O)/C=C\CCl:

Energy above the relaxed shape: 2.525 eV

atom	x (Å)	y (Å)	z (Å)	Fx (eV/Å)	Fy (eV/Å)	Fz (eV/Å)
C1	1.545	-1.218	0.138	4.412	2.541	3.975
S2	-0.017	-1.499	-0.155	-4.070	5.850	-1.483
O3	-0.826	-1.615	0.991	-0.143	0.376	1.840
O4	-0.163	-2.453	-1.110	-0.043	-4.953	-4.160
C5	-0.423	0.090	-1.187	0.724	-3.464	3.929
C6	-0.789	1.187	-0.634	-0.327	0.994	3.951
C7	-0.840	1.461	0.880	6.568	-2.386	-4.550
Cl8	0.366	2.776	1.180	0.474	-0.628	0.427
H9	1.714	-0.263	0.839	-0.705	-1.981	-1.438
H10	2.186	-1.054	-0.712	-0.183	-0.390	-0.448
H11	1.820	-2.067	0.761	0.657	-0.184	-0.117
H12	-0.559	-0.048	-2.169	0.087	-0.890	-3.514
H13	-1.048	1.983	-1.228	-0.675	1.885	-1.220
H14	-1.590	1.926	1.130	-8.169	4.831	1.774
H15	-0.902	0.628	1.500	1.393	-1.601	1.033